**Computed deprotonation enthalpies (gas phase, 298.15 K, machine-learned potential, ±1.8 kJ/mol)**

OCCC=CC[SiH3]:

| ion formed | atom | deprotonation enthalpy (kJ/mol) |
| --- | --- | --- |
| [O-]CCC=CC[SiH3] | O | 1554.6 |

OCCC=CF:

| ion formed | atom | deprotonation enthalpy (kJ/mol) |
| --- | --- | --- |
| [O-]CCC=CF | O | 1552.8 |

SC=CCC1CC1:

| ion formed | atom | deprotonation enthalpy (kJ/mol) |
| --- | --- | --- |
| [S-]C=CCC1CC1 | S | 1434.2 |